Computed conformers (isolated molecules, atoms numbered as in the SMILES, hydrogens last, from a machine-learned potential, ±0.4 kJ/mol)

**C/N=C(/C[C@@H]1CO1)C(F)F**

conformer	shape	energy above the lowest (kJ/mol)
1	N2-C3-C4-C5 -99°; C3-C4-C5-C6 48°; N2-C3-C8-F9 -59°	0.0
2	N2-C3-C4-C5 111°; C3-C4-C5-C6 146°; N2-C3-C8-F9 67°	4.0
3	N2-C3-C4-C5 -104°; C3-C4-C5-C6 33°; N2-C3-C8-F9 47°	4.0
4	N2-C3-C4-C5 -7°; C3-C4-C5-C6 -96°; N2-C3-C8-F9 -155°	5.1

**C/N=C(\C[C@@H]1CO1)C(F)F**

conformer	shape	energy above the lowest (kJ/mol)
1	N2-C3-C4-C5 -92°; C3-C4-C5-C6 147°; N2-C3-C8-F9 128°	0.0
2	N2-C3-C4-C5 -76°; C3-C4-C5-C6 -96°; N2-C3-C8-F9 125°	1.1
3	N2-C3-C4-C5 85°; C3-C4-C5-C6 -98°; N2-C3-C8-F9 118°	3.1
4	N2-C3-C4-C5 69°; C3-C4-C5-C6 142°; N2-C3-C8-F9 120°	8.7

**C=C(C)[C@@H](O)/C=C\Oc1ccccc1**

conformer	shape	energy above the lowest (kJ/mol)
1	C1-C2-C4-O5 -12°; C2-C4-O5-H21 -54°; C2-C4-C6-C7 99°; C6-C7-O8-C9 147°; C7-O8-C9-C10 -29°	0.0
2	C1-C2-C4-O5 131°; C2-C4-O5-H21 176°; C2-C4-C6-C7 113°; C6-C7-O8-C9 151°; C7-O8-C9-C10 154°	3.8
3	C1-C2-C4-O5 132°; C2-C4-O5-H21 175°; C2-C4-C6-C7 124°; C6-C7-O8-C9 -147°; C7-O8-C9-C10 28°	4.0
4	C1-C2-C4-O5 130°; C2-C4-O5-H21 176°; C2-C4-C6-C7 120°; C6-C7-O8-C9 -144°; C7-O8-C9-C10 -154°	4.1

**CC#CCC=C=CCl**

conformer	shape	energy above the lowest (kJ/mol)
1	C3-C4-C5-C6 -124°	0.0
2	C3-C4-C5-C6 124°	0.0
3	C3-C4-C5-C6 -127°	0.1

**C=CO[C@@H](/C=C/Oc1ccccc1)SC**

conformer	shape	energy above the lowest (kJ/mol)
1	C1-C2-O3-C4 3°; C2-O3-C4-C5 160°; O3-C4-C5-C6 6°; C5-C6-O7-C8 152°; C6-O7-C8-C9 -26°	0.0
2	C1-C2-O3-C4 173°; C2-O3-C4-C5 169°; O3-C4-C5-C6 2°; C5-C6-O7-C8 -155°; C6-O7-C8-C9 28°	0.3
3	C1-C2-O3-C4 -11°; C2-O3-C4-C5 85°; O3-C4-C5-C6 7°; C5-C6-O7-C8 -156°; C6-O7-C8-C9 29°	3.9
4	C1-C2-O3-C4 3°; C2-O3-C4-C5 160°; O3-C4-C5-C6 -125°; C5-C6-O7-C8 5°; C6-O7-C8-C9 81°	6.2
5	C1-C2-O3-C4 -3°; C2-O3-C4-C5 82°; O3-C4-C5-C6 -129°; C5-C6-O7-C8 156°; C6-O7-C8-C9 -32°	6.4

**CC#C[C@@](N)(C#N)CF**

conformer	shape	energy above the lowest (kJ/mol)
1	C3-C4-N5-H13 60°; C3-C4-C8-F9 178°	0.0
2	C3-C4-N5-H13 -62°; C3-C4-C8-F9 64°	4.1
3	C3-C4-N5-H13 45°; C3-C4-C8-F9 -64°	6.6
4	C3-C4-N5-H13 -45°; C3-C4-C8-F9 -55°	9.3
5	C3-C4-N5-H13 -178°; C3-C4-C8-F9 66°	10.5